## Reaction enthalpies from bond strengths (computed, isolated molecules, 298.15 K, bond dissociation enthalpies in kJ/mol, machine-learned potential, ±2 kJ/mol)

COCOC(=O)OCS + hydrogen chloride (Cl) → COCCl + O=C(O)OCS
Broken: C-O in COCOC(=O)OCS 383.6, Cl-H in hydrogen chloride (Cl) 431.1
Formed: C-Cl in COCCl 349.0, O-H in O=C(O)OCS 465.1
ΔH = 814.7 - 814.1 = 0.6 kJ/mol